Reaction enthalpies from bond strengths, calculated (gas phase, 298.15 K, bond dissociation enthalpies in kJ/mol, machine-learned potential, ±3 kJ/mol)

C=CC(c1cnsn1)(C(N)[N+](=O)[O-])C(Br)(NC(C)=O)[N+](=O)[O-] + ClCl (chlorine) -> C=CC(c1nsnc1Cl)(C(N)[N+](=O)[O-])C(Br)(NC(C)=O)[N+](=O)[O-] + Cl (hydrogen chloride); broken C-H in C=CC(c1cnsn1)(C(N)[N+](=O)[O-])C(Br)(NC(C)=O)[N+](=O)[O-] 471.5, Cl-Cl in ClCl (chlorine) 242.0; formed C-Cl in C=CC(c1nsnc1Cl)(C(N)[N+](=O)[O-])C(Br)(NC(C)=O)[N+](=O)[O-] 365.4, H-Cl in Cl (hydrogen chloride) 431.1; ΔH 713.5 - 796.5 = -83.0 kJ/mol